## Reaction energies, calculated (isolated molecules, 298.15 K, from a machine-learned potential, ±2 kJ/mol)

reaction: type | heat of reaction (kJ/mol)
NC(Cl)c1nncs1 + hydrogen chloride, Cl ⇌ NCc1nncs1 + chlorine, ClCl: reverse of the chlorination of a saturated carbon | 131.2
methylamine, CN + Cc1nncs1 ⇌ NCc1nncs1 + methane, C: reverse of the exchange of groups with methane | -17.1
NCc1nnc(Cl)s1 + hydrogen chloride, Cl ⇌ NCc1nncs1 + chlorine, ClCl: reverse of the chlorination of the aromatic ring | 107.4
NCc1nnc([N+](=O)[O-])s1 + water, O ⇌ NCc1nncs1 + nitric acid, O[N+](=O)[O-]: reverse of the nitration of the aromatic ring with nitric acid | 87.3
methylamine, CN + Cc1nnn[nH]1 ⇌ NCc1nnn[nH]1 + methane, C: reverse of the exchange of groups with methane | -21.5
NC(Cl)c1nnn[nH]1 + hydrogen chloride, Cl ⇌ NCc1nnn[nH]1 + chlorine, ClCl: reverse of the chlorination of a saturated carbon | 120.0
methylamine, CN + Cc1nnon1 ⇌ NCc1nnon1 + methane, C: reverse of the exchange of groups with methane | -12.4
NC(Cl)c1nnon1 + hydrogen chloride, Cl ⇌ NCc1nnon1 + chlorine, ClCl: reverse of the chlorination of a saturated carbon | 127.5